**Geometry of CS[C@@H]1CN[C@H]2CCC[C@]21N(C)C, C10H20N2S, calculated (gas phase, Å, at the energy minimum)**

33
CS[C@@H]1CN[C@H]2CCC[C@]21N(C)C
C 0.027 0.240 0.224
H -2.755 1.022 1.927
C 1.249 -0.704 0.476
H -1.506 -2.672 -2.760
C 2.425 0.221 0.775
C 0.585 -0.887 -1.790
H 1.077 -0.051 -2.292
H 0.346 -1.627 -2.550
H 0.277 2.054 -1.021
C 2.194 1.401 -0.165
C -0.314 0.554 2.637
N 1.473 -1.457 -0.777
C -0.634 -0.370 -1.028
C -2.036 1.153 1.119
H 1.049 -1.407 1.283
H 1.174 -2.409 -0.617
H 2.754 2.291 0.120
H 3.375 -0.285 0.614
C -2.303 -2.228 -2.169
H 2.505 1.128 -1.173
H -3.077 -2.976 -2.013
N -0.912 0.260 1.348
H -1.744 2.213 1.093
H 2.382 0.558 1.813
H -2.735 -1.386 -2.709
H -2.533 0.900 0.186
H -1.206 0.364 -1.598
H 0.466 -0.164 2.876
C 0.677 1.621 -0.103
H 0.443 2.318 0.703
S -1.749 -1.716 -0.530
H 0.112 1.566 2.704
H -1.089 0.472 3.398

Rotational constants (GHz): 1.012, 0.664, 0.499